**Computed reaction energies (isolated molecules, 298.15 K, ±2 to 4 kJ/mol)**

reaction: type | reaction enthalpy (kJ/mol) | Gibbs energy of reaction (kJ/mol)
ON=C(Cc1ccc(Cl)cc1)c1ccncc1 + O[N+](=O)[O-] -> O=[N+]([O-])c1cnccc1C(Cc1ccc(Cl)cc1)=NO + O: nitration of the aromatic ring with nitric acid | -107.1 | -98.6
ON=C(Cc1ccc(Cl)cc1)c1ccncc1 + O[N+](=O)[O-] -> O=[N+]([O-])c1cc(C(Cc2ccc(Cl)cc2)=NO)ccn1 + O: nitration of the aromatic ring with nitric acid | -112.1 | -105.6
CC(=O)NC(C=O)CCc1ccccc1 + OO -> CC(=O)NC(CCc1ccccc1)C(=O)O + O: oxidation of the C(=O)-H group with hydrogen peroxide | -364.6 | -359.0
CC(=O)NC(C=O)CCc1ccccc1 + O -> CC(=O)NC(CCc1ccccc1)C(O)O: hydration of the carbonyl group | -34.8 | 15.9
CC(=O)Nc1ccc(OC(C)=O)nc1 + C -> CC + CC(=O)Oc1ccc(NC=O)cn1: exchange of groups with methane | 37.3 | 36.5
CC(=O)Nc1ccc(OC(C)=O)nc1 + O[N+](=O)[O-] -> CC(=O)Nc1cnc(OC(C)=O)cc1[N+](=O)[O-] + O: nitration of the aromatic ring with nitric acid | -110.8 | -102.8
CC(=O)CC=CCC(C)(C)C + [H][H] -> CC(O)CC=CCC(C)(C)C: hydrogenation of the C=O bond | -57.9 | -18.6
CC(=O)CC=CCC(C)(C)C + CN -> CN=C(C)CC=CCC(C)(C)C + O: imine formation with methylamine | -2.8 | 2.6
C#CCC=CCN + Cl -> C#CCCC(Cl)CN: addition of hydrogen chloride to the C=C bond | -72.8 | -25.2
C#CCC=CCN + C -> C#CC + CC=CCN: exchange of groups with methane | 5.3 | 0.6
C#Cc1ccnc(OC(C)=O)c1 + O[N+](=O)[O-] -> C#Cc1cc(OC(C)=O)nc([N+](=O)[O-])c1 + O: nitration of the aromatic ring with nitric acid | -113.3 | -107.3
C#Cc1ccnc(OC(C)=O)c1 + ClCl -> C#Cc1ccnc(OC(C)=O)c1Cl + Cl: chlorination of the aromatic ring | -112.2 | -109.2
CS(=O)(=O)C=CBr + O -> CS(=O)(=O)C(O)CBr: addition of water to the C=C bond | -58.0 | -11.3
CS(=O)(=O)C=CBr + BrBr -> CS(=O)(=O)C(Br)C(Br)Br: addition of bromine to the C=C bond | -88.0 | -38.4
CC(=O)Nc1coc(C2CC2)n1 + [H][H] -> CCCc1nc(NC(C)=O)co1: opening of the three-membered ring with hydrogen | -147.9 | -115.9
CC(=O)Nc1coc(C2CC2)n1 + C -> CC + O=CNc1coc(C2CC2)n1: exchange of groups with methane | 37.7 | 37.0